**Tautomeric equilibria, calculated (isolated molecules, 298.15 K, ±2 kJ/mol)**

{"tautomer_a": "CC(=O)Nc1cc[nH]c(=N)c1", "tautomer_b": "CC(=O)Nc1ccnc(N)c1", "delta_h_a_to_b_kj_per_mol": -59.0, "delta_g_a_to_b_kj_per_mol": -58.7, "b_at_equilibrium": ">99"}
{"tautomer_a": "CC(O)=Nc1ccnc(N)c1", "tautomer_b": "CC(=O)Nc1ccnc(N)c1", "delta_h_a_to_b_kj_per_mol": -46.8, "delta_g_a_to_b_kj_per_mol": -49.0, "b_at_equilibrium": ">99"}
{"tautomer_a": "C=C(O)Nc1cc[nH]c(=N)c1", "tautomer_b": "CC(=O)Nc1ccnc(N)c1", "delta_h_a_to_b_kj_per_mol": -156.4, "delta_g_a_to_b_kj_per_mol": -158.9, "b_at_equilibrium": ">99"}
{"tautomer_a": "C=C(O)N=c1cc[nH]c(N)c1", "tautomer_b": "CC(=O)Nc1ccnc(N)c1", "delta_h_a_to_b_kj_per_mol": -163.1, "delta_g_a_to_b_kj_per_mol": -166.0, "b_at_equilibrium": ">99"}